**Vibrations of FC(F)(F)/C=C/C=C\Cc1ccccc1, C12H11F3 (computed, isolated molecules, harmonic)**

Frequencies (harmonic, cm-1): 14, 17, 27, 77, 93, 138, 165, 209, 259, 316, 345, 382, 410, 412, 460, 488, 536, 568, 604, 628, 636, 687, 710, 755, 759, 841, 858, 868, 879, 925, 937, 979, 988, 1004, 1007, 1018, 1020, 1050, 1098, 1122, 1169, 1172, 1175, 1200, 1220, 1225, 1277, 1298, 1310, 1328, 1337, 1344, 1365, 1446, 1485, 1492, 1533, 1634, 1653, 1669, 1718, 3049, 3099, 3151, 3169, 3171, 3172, 3186, 3193, 3195, 3198, 3208
Zero-point energy: 126.0 kcal/mol
Entropy at 298.15 K (vibrations below 60 cm^-1 counted as 60): 491.2 J/(mol K)
Rotational constants (GHz): 1.431, 0.205, 0.193